**Geometry (computed, isolated molecules, Å, at the energy minimum)**

C#C[C@H]1CCC[C@@](/N=C/c2ccncc2C)(C(F)(F)F)C1, C16H17F3N2

Rotational constants (GHz): 0.403, 0.206, 0.179

38
C#C[C@H]1CCC[C@@](/N=C/c2ccncc2C)(C(F)(F)F)C1
H -1.175 -0.845 0.270
C 2.344 0.308 -2.223
C -0.366 1.064 -1.314
H -2.748 -1.975 1.662
C -1.108 -1.135 4.328
H 0.500 2.281 -2.863
H -0.238 -0.133 -3.090
C -0.098 -0.273 -2.017
C 1.746 -3.077 -3.013
H 0.437 1.644 4.953
F -1.927 1.699 -2.982
H 0.448 3.046 -1.270
H -2.249 -3.017 2.990
C -1.214 -1.149 2.936
C -1.891 -2.303 2.251
C -1.779 1.534 -1.661
H -1.211 -2.831 1.583
C -0.731 0.011 0.777
F -2.706 0.646 -1.274
H -1.516 -1.964 4.896
C -0.674 -0.057 2.247
H 1.472 -0.909 -0.693
H 0.346 1.816 2.464
F -2.078 2.696 -1.081
H 3.355 -0.038 -2.010
C -0.025 0.865 4.361
C 1.337 -0.754 -1.768
N -0.277 1.023 0.152
C 1.564 -2.032 -2.439
H 1.914 -3.998 -3.513
C -0.072 0.965 2.981
H -0.811 -1.037 -1.708
C 0.643 2.111 -1.794
H 2.217 1.532 -0.457
N -0.534 -0.168 5.041
H 2.263 0.422 -3.307
C 2.067 1.638 -1.534
H 2.771 2.393 -1.882

CC(=O)O[C@H]1C[C@@H](O)CCC1=O, C8H12O4

Rotational constants (GHz): 1.889, 0.568, 0.487

24
CC(=O)O[C@H]1C[C@@H](O)CCC1=O
H 1.178 -2.322 0.259
H -0.490 -3.294 -1.255
C 0.221 3.887 0.706
H -0.892 -1.241 -2.712
H 0.759 4.707 0.246
C 0.344 0.286 0.133
C -0.668 -2.311 -0.822
O -0.349 -3.213 1.332
C -0.094 -0.806 1.097
O 0.094 1.543 0.735
O -1.132 1.027 -1.603
H -1.733 -2.245 -0.587
H 1.408 0.190 -0.098
H -1.152 -0.680 1.337
H 0.474 -0.715 2.024
H 0.136 -3.161 2.158
O 1.505 2.465 -0.755
C -0.280 -1.211 -1.815
C 0.111 -2.182 0.473
C -0.430 0.145 -1.172
H 0.767 -1.333 -2.107
C 0.696 2.593 0.124
H -0.846 3.985 0.518
H 0.373 3.888 1.783

O=C(/C=C(\O)C1CC1)C[N+](=O)[O-], C7H9NO4

Rotational constants (GHz): 3.429, 0.364, 0.356

21
O=C(/C=C(\O)C1CC1)C[N+](=O)[O-]
H -0.835 -1.507 -3.766
O -0.892 0.656 1.919
H 1.531 -0.655 0.093
C -0.280 0.048 -0.754
H -1.555 0.765 0.403
H -1.063 1.469 -2.927
C 0.042 -0.281 -2.143
H 2.109 0.378 2.568
H 0.178 0.780 -4.082
O 0.859 1.334 4.419
H 1.011 -0.732 -2.287
C -0.480 0.618 -3.243
O -0.008 -0.648 4.632
C 1.194 -0.188 2.717
H -2.061 -0.784 -2.615
N 0.641 0.197 4.038
C 0.187 0.136 1.624
C 0.573 -0.201 0.287
H 1.394 -1.255 2.743
C -1.078 -0.732 -3.057
O -1.466 0.602 -0.571

C#CCC(=S)[S@](C)=O, C5H6OS2

Rotational constants (GHz): 2.365, 0.991, 0.775

14
C#CCC(=S)[S@](C)=O
C 0.047 0.525 -2.305
H -1.260 0.360 1.957
H -0.497 -0.334 3.414
H 0.213 1.438 -0.403
O 1.487 0.873 1.718
H 1.669 0.705 -0.968
S 0.933 -0.491 1.565
H -0.794 0.459 -4.407
C 0.583 0.568 -0.955
C -0.689 -0.476 2.354
S -0.400 -2.034 -0.586
C 0.291 -0.656 -0.132
C -0.400 0.491 -3.422
H -1.181 -1.427 2.169

N#Cc1cccc(S)c1, C7H5NS

Rotational constants (GHz): 2.795, 0.893, 0.677

14
N#Cc1cccc(S)c1
H -1.847 -0.753 -0.672
C -0.880 -0.391 -0.355
C -0.802 0.543 0.679
H 2.432 -0.708 -0.996
C -2.012 1.002 1.300
H 2.550 0.933 0.836
S 0.288 -2.024 -2.267
C 0.430 1.028 1.117
H 0.469 1.749 1.919
H -1.040 -2.117 -2.386
C 1.588 0.568 0.507
N -2.987 1.372 1.803
C 0.288 -0.843 -0.961
C 1.523 -0.359 -0.525